Conformers, computed (isolated molecules, atoms numbered as in the SMILES, hydrogens last, ±0.004 eV)

C[P@@](CCNc1ccnc2c(S(C)(=O)=O)cncc12)c1nnsn1:

{"conformer": "1", "shape": "C1-P2-C3-C4 29°; P2-C3-C4-N5 64°; C3-C4-N5-C6 -169°; C4-N5-C6-C7 6°; C10-C11-S12-C13 -61°", "relative_energy_ev": 0.000}
{"conformer": "2", "shape": "C1-P2-C3-C4 -176°; P2-C3-C4-N5 172°; C3-C4-N5-C6 -75°; C4-N5-C6-C7 -7°; C10-C11-S12-C13 -61°", "relative_energy_ev": 0.091}
{"conformer": "3", "shape": "C1-P2-C3-C4 -176°; P2-C3-C4-N5 55°; C3-C4-N5-C6 178°; C4-N5-C6-C7 -10°; C10-C11-S12-C13 -61°", "relative_energy_ev": 0.092}
{"conformer": "4", "shape": "C1-P2-C3-C4 178°; P2-C3-C4-N5 56°; C3-C4-N5-C6 179°; C4-N5-C6-C7 -10°; C10-C11-S12-C13 -61°", "relative_energy_ev": 0.099}
{"conformer": "5", "shape": "C1-P2-C3-C4 -75°; P2-C3-C4-N5 -60°; C3-C4-N5-C6 177°; C4-N5-C6-C7 10°; C10-C11-S12-C13 61°", "relative_energy_ev": 0.111}

C=CO[C@@H](/C=C/Br)C(=C)C:

{"conformer": "1", "shape": "C1-C2-O3-C4 1°; C2-O3-C4-C5 167°; O3-C4-C5-C6 4°; O3-C4-C8-C9 143°", "relative_energy_ev": 0.000}
{"conformer": "2", "shape": "C1-C2-O3-C4 2°; C2-O3-C4-C5 164°; O3-C4-C5-C6 140°; O3-C4-C8-C9 143°", "relative_energy_ev": 0.029}
{"conformer": "3", "shape": "C1-C2-O3-C4 -8°; C2-O3-C4-C5 81°; O3-C4-C5-C6 7°; O3-C4-C8-C9 128°", "relative_energy_ev": 0.029}
{"conformer": "4", "shape": "C1-C2-O3-C4 169°; C2-O3-C4-C5 172°; O3-C4-C5-C6 4°; O3-C4-C8-C9 130°", "relative_energy_ev": 0.035}
{"conformer": "5", "shape": "C1-C2-O3-C4 -1°; C2-O3-C4-C5 76°; O3-C4-C5-C6 -135°; O3-C4-C8-C9 127°", "relative_energy_ev": 0.066}

C=CO[C@@H](/C=C\Br)C(=C)C:

{"conformer": "1", "shape": "C1-C2-O3-C4 0°; C2-O3-C4-C5 76°; O3-C4-C5-C6 -137°; O3-C4-C8-C9 -11°", "relative_energy_ev": 0.000}
{"conformer": "2", "shape": "C1-C2-O3-C4 0°; C2-O3-C4-C5 76°; O3-C4-C5-C6 -140°; O3-C4-C8-C9 -132°", "relative_energy_ev": 0.021}
{"conformer": "3", "shape": "C1-C2-O3-C4 1°; C2-O3-C4-C5 166°; O3-C4-C5-C6 -143°; O3-C4-C8-C9 142°", "relative_energy_ev": 0.026}
{"conformer": "4", "shape": "C1-C2-O3-C4 167°; C2-O3-C4-C5 172°; O3-C4-C5-C6 -149°; O3-C4-C8-C9 127°", "relative_energy_ev": 0.061}
{"conformer": "5", "shape": "C1-C2-O3-C4 -170°; C2-O3-C4-C5 70°; O3-C4-C5-C6 -129°; O3-C4-C8-C9 -10°", "relative_energy_ev": 0.065}

O=C(O)C(=O)[N+](=O)[O-]:

{"conformer": "1", "shape": "O1-C2-O3-H9 2°; O1-C2-C4-O5 86°; C2-C4-N6-O7 -5°", "relative_energy_ev": 0.000}
{"conformer": "2", "shape": "O1-C2-O3-H9 180°; O1-C2-C4-O5 -180°; C2-C4-N6-O7 -91°; hydrogen bond O3-H···O5 2.20 Å", "relative_energy_ev": 0.036}
{"conformer": "3", "shape": "O1-C2-O3-H9 -180°; O1-C2-C4-O5 -1°; C2-C4-N6-O7 -178°; hydrogen bond O3-H···O8 1.71 Å", "relative_energy_ev": 0.093}
{"conformer": "4", "shape": "O1-C2-O3-H9 0°; O1-C2-C4-O5 179°; C2-C4-N6-O7 -180°", "relative_energy_ev": 0.231}

N#CCC(=O)Nc1cccc(C#N)c1:

{"conformer": "1", "shape": "C2-C3-C4-O5 180°; C3-C4-N6-C7 -179°; C4-N6-C7-C8 180°", "relative_energy_ev": 0.000}
{"conformer": "2", "shape": "C2-C3-C4-O5 179°; C3-C4-N6-C7 -179°; C4-N6-C7-C8 1°", "relative_energy_ev": 0.002}
{"conformer": "3", "shape": "C2-C3-C4-O5 1°; C3-C4-N6-C7 180°; C4-N6-C7-C8 -1°", "relative_energy_ev": 0.167}
{"conformer": "4", "shape": "C2-C3-C4-O5 -46°; C3-C4-N6-C7 177°; C4-N6-C7-C8 -179°", "relative_energy_ev": 0.186}
{"conformer": "5", "shape": "C2-C3-C4-O5 88°; C3-C4-N6-C7 0°; C4-N6-C7-C8 57°", "relative_energy_ev": 0.229}

CN(C)[C@@H](c1ccccc1)c1ccco1:

{"conformer": "1", "shape": "C1-N2-C4-C5 -176°; N2-C4-C5-C6 50°; N2-C4-C11-C12 123°", "relative_energy_ev": 0.000}
{"conformer": "2", "shape": "C1-N2-C4-C5 -68°; N2-C4-C5-C6 -34°; N2-C4-C11-C12 107°", "relative_energy_ev": 0.022}
{"conformer": "3", "shape": "C1-N2-C4-C5 166°; N2-C4-C5-C6 155°; N2-C4-C11-C12 -78°", "relative_energy_ev": 0.031}
{"conformer": "4", "shape": "C1-N2-C4-C5 72°; N2-C4-C5-C6 -91°; N2-C4-C11-C12 14°", "relative_energy_ev": 0.049}